## Computed bond dissociation enthalpies (gas phase, 298.15 K, machine-learned potential, ±0.6 kcal/mol)

### NS(=O)(=O)c1c(O)cccc1OC(F)(F)F

| bond | radicals formed | bond dissociation enthalpy (kcal/mol) |
| --- | --- | --- |
| N-S | [NH2] + O=[S](=O)c1c(O)cccc1OC(F)(F)F | 79.8 |
| C-S | N[S](=O)=O + Oc1[c]c(OC(F)(F)F)ccc1 | 88.4 |
| C-O | NS(=O)(=O)c1[c]cccc1OC(F)(F)F + [OH] | 117.8 |
| C-O | NS(=O)(=O)c1[c]cccc1O + [O]C(F)(F)F | 109.2 |
| C-O | NS(=O)(=O)c1c([O])cccc1O + F[C](F)F | 76.9 |
| C-F | NS(=O)(=O)c1c(O)cccc1O[C](F)F + [F] | 128.1 |
| N-H | [NH]S(=O)(=O)c1c(O)cccc1OC(F)(F)F + [H] | 109.0 |
| O-H | NS(=O)(=O)c1c([O])cccc1OC(F)(F)F + [H] | 96.5 |
| C-H | NS(=O)(=O)c1c(O)[c]ccc1OC(F)(F)F + [H] | 115.7 |
| C-H | NS(=O)(=O)c1c(O)c[c]cc1OC(F)(F)F + [H] | 113.3 |
| C-H | NS(=O)(=O)c1c(OC(F)(F)F)[c]ccc1O + [H] | 115.8 |

### NS(=O)(=O)c1c(O)cnc2c(OC(F)(F)F)c(S)c(O)cc12

| bond | radicals formed | bond dissociation enthalpy (kcal/mol) |
| --- | --- | --- |
| N-S | [NH2] + O=[S](=O)c1c(O)cnc2c(OC(F)(F)F)c(S)c(O)cc12 | 78.1 |
| C-S | N[S](=O)=O + Oc1[c]c2cc(O)c(S)c(OC(F)(F)F)c2nc1 | 86.9 |
| C-O | NS(=O)(=O)c1[c]cnc2c(OC(F)(F)F)c(S)c(O)cc12 + [OH] | 117.1 |
| C-O | NS(=O)(=O)c1c(O)cnc2[c]c(S)c(O)cc12 + [O]C(F)(F)F | 108.4 |
| C-O | NS(=O)(=O)c1c(O)cnc2c([O])c(S)c(O)cc12 + F[C](F)F | 72.0 |
| C-F | NS(=O)(=O)c1c(O)cnc2c(O[C](F)F)c(S)c(O)cc12 + [F] | 126.2 |
| C-S | NS(=O)(=O)c1c(O)cnc2c(OC(F)(F)F)[c]c(O)cc12 + [SH] | 90.8 |
| C-O | NS(=O)(=O)c1c(O)cnc2c(OC(F)(F)F)c(S)[c]cc12 + [OH] | 113.7 |
| N-H | [NH]S(=O)(=O)c1c(O)cnc2c(OC(F)(F)F)c(S)c(O)cc12 + [H] | 107.2 |
| O-H | NS(=O)(=O)c1c([O])cnc2c(OC(F)(F)F)c(S)c(O)cc12 + [H] | 89.9 |
| C-H | NS(=O)(=O)c1c(O)[c]nc2c(OC(F)(F)F)c(S)c(O)cc12 + [H] | 107.7 |
| S-H | NS(=O)(=O)c1c(O)cnc2c(OC(F)(F)F)c([S])c(O)cc12 + [H] | 77.8 |
| O-H | NS(=O)(=O)c1c(O)cnc2c(OC(F)(F)F)c(S)c([O])cc12 + [H] | 85.2 |
| C-H | NS(=O)(=O)c1c(O)cnc2c(OC(F)(F)F)c(S)c(O)[c]c12 + [H] | 114.3 |

### NS(=O)(=O)c1cc(C(F)(F)F)ncc1C(O)=NO

| bond | radicals formed | bond dissociation enthalpy (kcal/mol) |
| --- | --- | --- |
| N-S | [NH2] + O=[S](=O)c1cc(C(F)(F)F)ncc1C(O)=NO | 78.6 |
| C-S | N[S](=O)=O + ON=C(O)c1[c]cc(C(F)(F)F)nc1 | 80.0 |
| C-C | NS(=O)(=O)c1c[c]ncc1C(O)=NO + F[C](F)F | 103.5 |
| C-F | NS(=O)(=O)c1cc([C](F)F)ncc1C(O)=NO + [F] | 116.7 |
| C-C | NS(=O)(=O)c1[c]cnc(C(F)(F)F)c1 + O[C]=NO | 120.2 |
| C-O | NS(=O)(=O)c1cc(C(F)(F)F)ncc1[C]=NO + [OH] | 108.6 |
| N-O | [N]=C(O)c1cnc(C(F)(F)F)cc1S(N)(=O)=O + [OH] | 67.1 |
| N-H | [NH]S(=O)(=O)c1cc(C(F)(F)F)ncc1C(O)=NO + [H] | 108.9 |
| C-H | NS(=O)(=O)c1[c]c(C(F)(F)F)ncc1C(O)=NO + [H] | 116.8 |
| C-H | NS(=O)(=O)c1cc(C(F)(F)F)n[c]c1C(O)=NO + [H] | 109.4 |
| O-H | NS(=O)(=O)c1cc(C(F)(F)F)ncc1C([O])=NO + [H] | 88.2 |
| O-H | NS(=O)(=O)c1cc(C(F)(F)F)ncc1C(O)=N[O] + [H] | 89.8 |

### NS(=O)(=O)c1cc2nnoc2cn1

| bond | radicals formed | bond dissociation enthalpy (kcal/mol) |
| --- | --- | --- |
| N-S | [NH2] + O=[S](=O)c1cc2nnoc2cn1 | 79.1 |
| C-S | N[S](=O)=O + [c]1cc2nnoc2cn1 | 79.6 |
| N-H | [NH]S(=O)(=O)c1cc2nnoc2cn1 + [H] | 108.8 |
| C-H | NS(=O)(=O)c1[c]c2nnoc2cn1 + [H] | 118.0 |
| C-H | NS(=O)(=O)c1cc2nnoc2[c]n1 + [H] | 109.9 |

### NS(=O)(=O)c1cc[nH]n1

| bond | radicals formed | bond dissociation enthalpy (kcal/mol) |
| --- | --- | --- |
| N-S | [NH2] + O=[S](=O)c1cc[nH]n1 | 78.5 |
| C-S | N[S](=O)=O + [c]1cc[nH]n1 | 87.2 |
| N-H | [NH]S(=O)(=O)c1cc[nH]n1 + [H] | 107.3 |
| C-H | NS(=O)(=O)c1[c]c[nH]n1 + [H] | 122.7 |
| C-H | NS(=O)(=O)c1c[c][nH]n1 + [H] | 120.1 |
| N-H | NS(=O)(=O)C1=N[N]C=C1 + [H] | 110.0 |

### NS(=O)(=O)c1ccc(Br)cc1

| bond | radicals formed | bond dissociation enthalpy (kcal/mol) |
| --- | --- | --- |
| N-S | [NH2] + O=[S](=O)c1ccc(Br)cc1 | 76.7 |
| C-S | N[S](=O)=O + Brc1cc[c]cc1 | 84.6 |
| C-Br | NS(=O)(=O)c1cc[c]cc1 + [Br] | 81.9 |
| N-H | [NH]S(=O)(=O)c1ccc(Br)cc1 + [H] | 106.1 |
| C-H | NS(=O)(=O)c1[c]cc(Br)cc1 + [H] | 114.6 |
| C-H | NS(=O)(=O)c1c[c]c(Br)cc1 + [H] | 114.5 |

### NS(=O)(=O)c1ccc(CCCC2(F)CCNC2F)cc1

| bond | radicals formed | bond dissociation enthalpy (kcal/mol) |
| --- | --- | --- |
| N-S | [NH2] + O=[S](=O)c1ccc(CCCC2(F)CCNC2F)cc1 | 76.1 |
| C-S | N[S](=O)=O + FC1NCCC1(F)CCCc1cc[c]cc1 | 85.4 |
| C-C | NS(=O)(=O)c1cc[c]cc1 + [CH2]CCC1(F)CCNC1F | 104.0 |
| C-C | [CH2]c1ccc(S(N)(=O)=O)cc1 + [CH2]CC1(F)CCNC1F | 78.0 |
| C-C | [CH2]Cc1ccc(S(N)(=O)=O)cc1 + [CH2]C1(F)CCNC1F | 91.2 |
| C-C | [CH2]CCc1ccc(S(N)(=O)=O)cc1 + F[C]1CCNC1F | 93.2 |
| C-F | NS(=O)(=O)c1ccc(CCC[C]2CCNC2F)cc1 + [F] | 112.9 |
| C-F | NS(=O)(=O)c1ccc(CCCC2(F)[CH]NCC2)cc1 + [F] | 109.9 |
| N-H | [NH]S(=O)(=O)c1ccc(CCCC2(F)CCNC2F)cc1 + [H] | 105.6 |
| C-H | NS(=O)(=O)c1[c]cc(CCCC2(F)CCNC2F)cc1 + [H] | 114.3 |
| C-H | NS(=O)(=O)c1c[c]c(CCCC2(F)CCNC2F)cc1 + [H] | 113.0 |
| C-H | NS(=O)(=O)c1ccc([CH]CCC2(F)CCNC2F)cc1 + [H] | 88.3 |
| C-H | NS(=O)(=O)c1ccc(C[CH]CC2(F)CCNC2F)cc1 + [H] | 100.3 |
| C-H | NS(=O)(=O)c1ccc(CC[CH]C2(F)CCNC2F)cc1 + [H] | 100.6 |
| C-H | NS(=O)(=O)c1ccc(CCCC2(F)[CH]CNC2F)cc1 + [H] | 99.0 |
| C-H | NS(=O)(=O)c1ccc(CCCC2(F)C[CH]NC2F)cc1 + [H] | 93.2 |
| N-H | NS(=O)(=O)c1ccc(CCCC2(F)CC[N]C2F)cc1 + [H] | 101.0 |
| C-H | NS(=O)(=O)c1ccc(CCCC2(F)CCN[C]2F)cc1 + [H] | 98.6 |

### NS(=O)(=O)c1ccc(Cl)cc1

| bond | radicals formed | bond dissociation enthalpy (kcal/mol) |
| --- | --- | --- |
| N-S | [NH2] + O=[S](=O)c1ccc(Cl)cc1 | 76.7 |
| C-S | N[S](=O)=O + Clc1cc[c]cc1 | 84.7 |
| C-Cl | NS(=O)(=O)c1cc[c]cc1 + [Cl] | 96.7 |
| N-H | [NH]S(=O)(=O)c1ccc(Cl)cc1 + [H] | 106.0 |
| C-H | NS(=O)(=O)c1[c]cc(Cl)cc1 + [H] | 114.7 |
| C-H | NS(=O)(=O)c1c[c]c(Cl)cc1 + [H] | 115.0 |